Enthalpies of isomers, calculated (isolated molecules, 298.15 K, machine-learned potential, ±0.4 kcal/mol):

C12H9ClN4S:

isomer,relative enthalpy (kcal/mol)
CCc1ccc(C#N)cc1/N=C(\Cl)c1cnsn1,0.0
CCc1ccc(C#N)cc1/N=C(/Cl)c1cnsn1,4.5

C8H14N2:

isomer,relative enthalpy (kcal/mol)
CC(C)CN(C)/C=C/C#N,0.0
CC/C=C/N(C)CCC#N,7.6
CC#CCN(C)/C=C/CN,44.2